Bond strengths (computed, gas phase, 298.15 K, some bonds left out, ±0.5 kcal/mol)

CC(CCF)=NO

bond: radicals formed | bond dissociation enthalpy (kcal/mol)
C-F: [CH2]CC(C)=NO + fluorine atom ([F]) | 113.6
C-H: CC(C[CH]F)=NO + hydrogen atom ([H]) | 99.9
C-C: methyl radical ([CH3]) + ON=[C]CCF | 97.7
C-C: C[C]=NO + [CH2]CF | 97.0
C-H: [CH2]C(CCF)=NO + hydrogen atom ([H]) | 89.5
C-H: CC([CH]CF)=NO + hydrogen atom ([H]) | 87.8
O-H: CC(CCF)=N[O] + hydrogen atom ([H]) | 85.4
C-C: [CH2]C(C)=NO + [CH2]F | 78.7
N-O: CC(=[N])CCF + hydroxyl radical ([OH]) | 62.8

C#CCOC(=O)c1cccc(-c2ccccc2)c1

C-H: [C]#CCOC(=O)c1cccc(-c2ccccc2)c1 + hydrogen atom ([H]) | 133.8
C-C: [C]#C + [CH2]OC(=O)c1cccc(-c2ccccc2)c1 | 120.9
C-C: C#CCOC(=O)c1c[c]ccc1 + phenyl radical ([c]1ccccc1) | 118.3
C-H: C#CCOC(=O)c1[c]ccc(-c2ccccc2)c1 + hydrogen atom ([H]) | 114.3
C-H: C#CCOC(=O)c1[c]c(-c2ccccc2)ccc1 + hydrogen atom ([H]) | 113.7
C-H: C#CCOC(=O)c1cccc(-c2cc[c]cc2)c1 + hydrogen atom ([H]) | 113.0
C-H: C#CCOC(=O)c1c[c]cc(-c2ccccc2)c1 + hydrogen atom ([H]) | 112.9
C-H: C#CCOC(=O)c1cccc(-c2c[c]ccc2)c1 + hydrogen atom ([H]) | 112.7
C-H: C#CCOC(=O)c1cc[c]c(-c2ccccc2)c1 + hydrogen atom ([H]) | 112.6
C-H: C#CCOC(=O)c1cccc(-c2[c]cccc2)c1 + hydrogen atom ([H]) | 112.5
C-C: C#CCO[C]=O + [c]1cccc(-c2ccccc2)c1 | 108.3
C-O: C#CC[O] + O=[C]c1cccc(-c2ccccc2)c1 | 100.5
C-H: C#C[CH]OC(=O)c1cccc(-c2ccccc2)c1 + hydrogen atom ([H]) | 87.3
C-O: C#C[CH2] + [O]C(=O)c1cccc(-c2ccccc2)c1 | 74.6

O=C(O)c1cccc(O)c1

C-H: O=C(O)c1[c]ccc(O)c1 + hydrogen atom ([H]) | 114.9
C-H: O=C(O)c1[c]c(O)ccc1 + hydrogen atom ([H]) | 114.8
C-H: O=C(O)c1cc[c]c(O)c1 + hydrogen atom ([H]) | 113.9
C-H: O=C(O)c1c[c]cc(O)c1 + hydrogen atom ([H]) | 113.1
C-O: O=C(O)c1c[c]ccc1 + hydroxyl radical ([OH]) | 112.0
O-H: [O]C(=O)c1cccc(O)c1 + hydrogen atom ([H]) | 109.7
C-O: O=[C]c1cccc(O)c1 + hydroxyl radical ([OH]) | 109.7
C-C: O=[C]O + Oc1c[c]ccc1 | 107.0
O-H: [O]c1cccc(C(=O)O)c1 + hydrogen atom ([H]) | 89.3

NCC1(N)CCOC1

N-H: [NH]CC1(N)CCOC1 + hydrogen atom ([H]) | 99.5
N-H: [NH]C1(CN)CCOC1 + hydrogen atom ([H]) | 99.3
C-H: NCC1(N)[CH]COC1 + hydrogen atom ([H]) | 97.9
C-H: NCC1(N)[CH]OCC1 + hydrogen atom ([H]) | 94.3
C-H: NCC1(N)C[CH]OC1 + hydrogen atom ([H]) | 93.4
C-H: N[CH]C1(N)CCOC1 + hydrogen atom ([H]) | 92.1
C-N: amino radical ([NH2]) + [CH2]C1(N)CCOC1 | 86.7
C-N: NC[C]1CCOC1 + amino radical ([NH2]) | 86.6
C-C: [CH2]N + N[C]1CCOC1 | 77.5

CC(Cc1ccccc1)O[N+](=O)[O-]

C-H: CC(Cc1cc[c]cc1)O[N+](=O)[O-] + hydrogen atom ([H]) | 113.0
C-H: CC(Cc1c[c]ccc1)O[N+](=O)[O-] + hydrogen atom ([H]) | 112.7
C-H: CC(Cc1[c]cccc1)O[N+](=O)[O-] + hydrogen atom ([H]) | 112.7
C-C: [CH2]C(C)O[N+](=O)[O-] + phenyl radical ([c]1ccccc1) | 104.1
C-H: [CH2]C(Cc1ccccc1)O[N+](=O)[O-] + hydrogen atom ([H]) | 103.4
C-H: CC([CH]c1ccccc1)O[N+](=O)[O-] + hydrogen atom ([H]) | 90.7
C-O: C[CH]Cc1ccccc1 + [O][N+](=O)[O-] | 85.2
N-O: CC([O])Cc1ccccc1 + O=[N+][O-] | 42.8

CC(C)C1CCC(S)C1

C-H: [CH2]C(C)C1CCC(S)C1 + hydrogen atom ([H]) | 101.9
C-H: C[C](C)C1CCC(S)C1 + hydrogen atom ([H]) | 97.5
C-H: CC(C)C1[CH]CC(S)C1 + hydrogen atom ([H]) | 96.7
C-H: CC(C)C1[CH]C(S)CC1 + hydrogen atom ([H]) | 96.2
C-H: CC(C)[C]1CCC(S)C1 + hydrogen atom ([H]) | 95.4
C-H: CC(C)C1C[CH]C(S)C1 + hydrogen atom ([H]) | 95.3
C-H: CC(C)C1CC[C](S)C1 + hydrogen atom ([H]) | 90.5
C-C: methyl radical ([CH3]) + C[CH]C1CCC(S)C1 | 88.5
S-H: CC(C)C1CCC([S])C1 + hydrogen atom ([H]) | 87.1
C-C: isopropyl radical (C[CH]C) + SC1C[CH]CC1 | 84.3
C-S: CC(C)C1C[CH]CC1 + sulfanyl radical ([SH]) | 71.6

ON=CCCc1ccccc1

C-H: ON=CCCc1cc[c]cc1 + hydrogen atom ([H]) | 113.0
C-H: ON=CCCc1c[c]ccc1 + hydrogen atom ([H]) | 112.6
C-H: ON=CCCc1[c]cccc1 + hydrogen atom ([H]) | 112.6
C-H: ON=[C]CCc1ccccc1 + hydrogen atom ([H]) | 103.5
C-C: [CH2]CC=NO + phenyl radical ([c]1ccccc1) | 102.9
C-C: [CH]=NO + [CH2]Cc1ccccc1 | 97.3
C-H: ON=CC[CH]c1ccccc1 + hydrogen atom ([H]) | 88.2
C-H: ON=C[CH]Cc1ccccc1 + hydrogen atom ([H]) | 85.0
O-H: [O]N=CCCc1ccccc1 + hydrogen atom ([H]) | 83.8
C-C: [CH2]C=NO + benzyl radical ([CH2]c1ccccc1) | 63.0
N-O: hydroxyl radical ([OH]) + [N]=CCCc1ccccc1 | 61.5